Bond lengths and angles, computed (gas phase, atoms numbered as in the SMILES, hydrogens last)

CSc1ncc(CS)nc1SCc1ccc(C(F)F)s1

| bond | length (Å) |
| --- | --- |
| C1-S2 | 1.798 |
| S2-C3 | 1.750 |
| C3:N4 | 1.320 |
| N4:C5 | 1.342 |
| C5:C6 | 1.381 |
| C6-C7 | 1.493 |
| C7-S8 | 1.821 |
| C6:N9 | 1.346 |
| N9:C10 | 1.316 |
| C10-S11 | 1.757 |
| S11-C12 | 1.805 |
| C12-C13 | 1.497 |
| C13:C14 | 1.367 |
| C14:C15 | 1.421 |
| C15:C16 | 1.365 |
| C16-C17 | 1.491 |
| C17-F18 | 1.360 |
| C17-F19 | 1.356 |
| C16:S20 | 1.718 |
| C10:C3 | 1.421 |
| S20:C13 | 1.719 |

| angle | value (degrees) |
| --- | --- |
| C1-S2-C3 | 100.0 |
| S2-C3-N4 | 120.5 |
| S2-C3-C10 | 118.9 |
| N4-C3-C10 | 120.7 |
| C3-N4-C5 | 117.3 |
| N4-C5-C6 | 122.2 |
| C5-C6-C7 | 123.0 |
| C5-C6-N9 | 120.6 |
| C7-C6-N9 | 116.4 |
| C6-C7-S8 | 111.6 |
| C6-N9-C10 | 117.8 |
| N9-C10-S11 | 119.7 |
| N9-C10-C3 | 121.5 |
| S11-C10-C3 | 118.8 |

CSc1ncc(N)c(F)n1

| bond | length (Å) |
| --- | --- |
| C1-S2 | 1.797 |
| S2-C3 | 1.751 |
| C3:N4 | 1.323 |
| N4:C5 | 1.341 |
| C5:C6 | 1.385 |
| C6-N7 | 1.390 |
| C6:C8 | 1.398 |
| C8-F9 | 1.334 |
| C8:N10 | 1.296 |
| N10:C3 | 1.346 |

| angle | value (degrees) |
| --- | --- |
| C1-S2-C3 | 100.4 |
| S2-C3-N4 | 120.5 |
| S2-C3-N10 | 113.8 |
| N4-C3-N10 | 125.7 |
| C3-N4-C5 | 116.5 |
| N4-C5-C6 | 123.3 |
| C5-C6-N7 | 124.6 |
| C5-C6-C8 | 113.4 |
| N7-C6-C8 | 121.9 |
| C6-C8-F9 | 117.2 |
| C6-C8-N10 | 125.4 |
| F9-C8-N10 | 117.3 |
| C8-N10-C3 | 115.6 |

CSc1ncc(NS(=O)(=O)c2nccc3ccccc23)o1

| bond | length (Å) |
| --- | --- |
| C1-S2 | 1.800 |
| S2-C3 | 1.734 |
| C3:N4 | 1.297 |
| N4:C5 | 1.390 |
| C5:C6 | 1.350 |
| C6-N7 | 1.391 |
| N7-S8 | 1.638 |
| S8=O9 | 1.423 |
| S8=O10 | 1.424 |
| S8-C11 | 1.795 |
| C11:N12 | 1.307 |
| N12:C13 | 1.360 |
| C13:C14 | 1.366 |
| C14:C15 | 1.414 |
| C15:C16 | 1.415 |
| C16:C17 | 1.370 |
| C17:C18 | 1.412 |
| C18:C19 | 1.371 |
| C19:C20 | 1.418 |
| C6:O21 | 1.377 |
| O21:C3 | 1.348 |
| C20:C11 | 1.424 |
| C20:C15 | 1.418 |

| angle | value (degrees) |
| --- | --- |
| C1-S2-C3 | 97.6 |
| S2-C3-N4 | 128.6 |
| S2-C3-O21 | 116.1 |
| N4-C3-O21 | 115.3 |
| C3-N4-C5 | 103.7 |
| N4-C5-C6 | 109.3 |
| C5-C6-N7 | 135.7 |
| C5-C6-O21 | 107.9 |
| N7-C6-O21 | 116.4 |
| C6-N7-S8 | 119.4 |
| N7-S8-O9 | 107.2 |
| N7-S8-O10 | 106.6 |
| N7-S8-C11 | 105.0 |
| O9-S8-O10 | 121.9 |